Calculated heats of reaction (gas phase, 298.15 K, ±0.02 to 0.05 eV)

reaction                                                                                                                 type                                                   ΔH (eV)  Gibbs energy of reaction (eV)  log10 K
CSC(O)C=Cc1ccc(N)cc1 + O[N+](=O)[O-] (nitric acid) → CSC(O)C=Cc1ccc(N)c([N+](=O)[O-])c1 + O (water)                      nitration of the aromatic ring with nitric acid        -1.398   -1.318                         22.3
CSC(O)C=Cc1ccc(N)cc1 → CSC(=O)C=Cc1ccc(N)cc1 + [H][H] (hydrogen)                                                         loss of hydrogen from the alcohol                      0.198    -0.184                         3.1
CSC(O)C=Cc1ccc(N)cc1 + ClCl (chlorine) → CSC(O)C=Cc1ccc(N)cc1Cl + Cl (hydrogen chloride)                                 chlorination of the aromatic ring                      -1.257   -1.222                         20.6
CSC(O)C=Cc1ccc(N)cc1 + ClCl (chlorine) → Nc1ccc(C=CC(O)SCCl)cc1 + Cl (hydrogen chloride)                                 chlorination of a saturated carbon                     -1.173   -1.129                         19.1
CSC(O)C=Cc1ccc(N)cc1 + C=CC=C (1,3-butadiene) → CSC(O)C1CC=CCC1c1ccc(N)cc1                                               Diels-Alder reaction with 1,3-butadiene                -1.597   -0.943                         15.9
CSC(O)C=Cc1ccc(N)cc1 + O[N+](=O)[O-] (nitric acid) → CSC(O)C=Cc1ccc(N)cc1[N+](=O)[O-] + O (water)                        nitration of the aromatic ring with nitric acid        -1.215   -1.132                         19.1
CSC(O)C=Cc1ccc(N)cc1 + C (methane) → CC=Cc1ccc(N)cc1 + CSCO                                                              exchange of groups with methane                        0.277    0.155                          -2.6
CSC(O)C=Cc1ccc(N)cc1 + [H][H] (hydrogen) → CSC(O)CCc1ccc(N)cc1                                                           hydrogenation of the C=C bond                          -1.148   -0.758                         12.8
CON1CCC(C(F)(F)F)CC1 + ClCl (chlorine) → CON1CCC(Cl)(C(F)(F)F)CC1 + Cl (hydrogen chloride)                               chlorination of a saturated carbon                     -1.060   -1.008                         17.0
CON1CCC(C(F)(F)F)CC1 + C (methane) → CON1CCC(C)CC1 + FC(F)F (fluoroform)                                                 exchange of groups with methane                        0.405    0.328                          -5.5
CON1CCC(C(F)(F)F)CC1 + ClCl (chlorine) → CON1CCC(C(F)(F)F)CC1Cl + Cl (hydrogen chloride)                                 chlorination of a saturated carbon                     -1.424   -1.393                         23.5
CC(=O)Nc1c[nH]c([N+](=O)[O-])n1 + C (methane) → CC (ethane) + O=CNc1c[nH]c([N+](=O)[O-])n1                               exchange of groups with methane                        0.403    0.395                          -6.7
CC(=O)Nc1c[nH]c([N+](=O)[O-])n1 + O[N+](=O)[O-] (nitric acid) → CC(=O)Nc1nc([N+](=O)[O-])[nH]c1[N+](=O)[O-] + O (water)  nitration of the aromatic ring with nitric acid        -0.942   -0.853                         14.4
CC(=O)Nc1c[nH]c([N+](=O)[O-])n1 + O (water) → CC(=O)O (acetic acid) + Nc1c[nH]c([N+](=O)[O-])n1                          hydrolysis of the C(=O)-N bond                         0.211    0.145                          -2.4
CC(=O)Nc1c[nH]c([N+](=O)[O-])n1 + ClCl (chlorine) → O=C(CCl)Nc1c[nH]c([N+](=O)[O-])n1 + Cl (hydrogen chloride)           chlorination of a saturated carbon                     -1.127   -1.079                         18.2
CC(=O)Nc1c[nH]c([N+](=O)[O-])n1 + ClCl (chlorine) → CC(=O)Nc1nc([N+](=O)[O-])[nH]c1Cl + Cl (hydrogen chloride)           chlorination of the aromatic ring                      -0.884   -0.871                         14.7
CC(=O)Nc1c[nH]c([N+](=O)[O-])n1 + 3 [H][H] (hydrogen) → CC(=O)Nc1c[nH]c(N)n1 + 2 O (water)                               reduction of the nitro group with hydrogen             -4.979   -4.853                         82.0
CC(=O)C1C=CCOO1 + C#N (hydrogen cyanide) → CC(O)(C#N)C1C=CCOO1                                                           addition of hydrogen cyanide to the carbonyl group     -0.519   -0.015                         0.3
CC(=O)C1C=CCOO1 + O (water) → CC(O)(O)C1C=CCOO1                                                                          hydration of the carbonyl group                        -0.244   0.279                          -4.7
CC(=O)C1C=CCOO1 + Cl (hydrogen chloride) → CC(=O)C1CC(Cl)COO1                                                            addition of hydrogen chloride to the C=C bond          -0.724   -0.250                         4.2
CC(=O)C1C=CCOO1 + ClCl (chlorine) → CC(=O)C1C=CC(Cl)OO1 + Cl (hydrogen chloride)                                         chlorination of a saturated carbon                     -1.324   -1.304                         22.0
CC(=O)C1C=CCOO1 + Cl (hydrogen chloride) → CC(=O)C1OOCCC1Cl                                                              addition of hydrogen chloride to the C=C bond          -0.650   -0.172                         2.9
CC(=O)C1C=CCOO1 + Br (hydrogen bromide) → CC(=O)C1OOCCC1Br                                                               addition of hydrogen bromide to the C=C bond           -0.733   -0.252                         4.3
CC(=O)C1C=CCOO1 + CN (methylamine) → CN=C(C)C1C=CCOO1 + O (water)                                                        imine formation with methylamine                       -0.013   0.014                          -0.2
CC(=O)C1C=CCOO1 + ClCl (chlorine) → O=C(CCl)C1C=CCOO1 + Cl (hydrogen chloride)                                           chlorination of a saturated carbon                     -1.045   -1.020                         17.2
CC(C)(F)CC=O + O (water) → CC(C)(F)CC(O)O                                                                                hydration of the carbonyl group                        -0.295   0.214                          -3.6
CC(C)(F)CC=O + [H][H] (hydrogen) → CC(C)(F)CCO                                                                           hydrogenation of the C=O bond                          -0.759   -0.378                         6.4
CC(C)(F)CC=O + NO (hydroxylamine) → CC(C)(F)CC=NO + O (water)                                                            oxime formation                                        -0.579   -0.524                         8.9
CC(C)(F)CC=O + ClCl (chlorine) → CC(C)(F)C(Cl)C=O + Cl (hydrogen chloride)                                               chlorination of a saturated carbon                     -1.130   -1.123                         19.0
CC(C)(F)CC=O + CN (methylamine) → CN=CCC(C)(C)F + O (water)                                                              imine formation with methylamine                       -0.236   -0.202                         3.4
CC(C)(F)CC=O + ClCl (chlorine) → CC(F)(CCl)CC=O + Cl (hydrogen chloride)                                                 chlorination of a saturated carbon                     -1.174   -1.150                         19.4
CC(C)(F)CC=O + C (methane) → CC(C)(C)F + CC=O (acetaldehyde)                                                             exchange of groups with methane                        0.046    -0.030                         0.5
CC(C)(F)CC=O + OO (hydrogen peroxide) → CC(C)(F)CC(=O)O + O (water)                                                      oxidation of the C(=O)-H group with hydrogen peroxide  -3.845   -3.789                         64.0
CCC(C)[Si](C)(C)C + ClCl (chlorine) → CCC(C)(Cl)[Si](C)(C)C + Cl (hydrogen chloride)                                     chlorination of a saturated carbon                     -1.450   -1.396                         23.6
CCC(C)[Si](C)(C)C + ClCl (chlorine) → CCC(CCl)[Si](C)(C)C + Cl (hydrogen chloride)                                       chlorination of a saturated carbon                     -1.298   -1.251                         21.1
CCC(C)[Si](C)(C)C + C (methane) → CC (ethane) + CCC[Si](C)(C)C                                                           exchange of groups with methane                        0.054    0.000                          0.0
C=CC(Cc1ccccc1)OC(=O)CC(C)(C)C + Cl (hydrogen chloride) → CC(Cl)C(Cc1ccccc1)OC(=O)CC(C)(C)C                              addition of hydrogen chloride to the C=C bond          -0.801   -0.310                         5.2
C=CC(Cc1ccccc1)OC(=O)CC(C)(C)C + O[N+](=O)[O-] (nitric acid) → C=CC(Cc1cccc([N+](=O)[O-])c1)OC(=O)CC(C)(C)C + O (water)  nitration of the aromatic ring with nitric acid        -1.337   -1.260                         21.3
C=CC(Cc1ccccc1)OC(=O)CC(C)(C)C + C (methane) → C=CC(Cc1ccccc1)OC(=O)CC(C)C + CC (ethane)                                 exchange of groups with methane                        0.211    0.147                          -2.5
C=CC(Cc1ccccc1)OC(=O)CC(C)(C)C + Br (hydrogen bromide) → CC(Br)C(Cc1ccccc1)OC(=O)CC(C)(C)C                               addition of hydrogen bromide to the C=C bond           -0.888   -0.387                         6.5
C=CC(Cc1ccccc1)OC(=O)CC(C)(C)C + ClCl (chlorine) → C=CC(OC(=O)CC(C)(C)C)C(Cl)c1ccccc1 + Cl (hydrogen chloride)           chlorination of a saturated carbon                     -1.240   -1.199                         20.3
C=CC(Cc1ccccc1)OC(=O)CC(C)(C)C + O[N+](=O)[O-] (nitric acid) → C=CC(Cc1ccc([N+](=O)[O-])cc1)OC(=O)CC(C)(C)C + O (water)  nitration of the aromatic ring with nitric acid        -1.325   -1.248                         21.1
C=CC(Cc1ccccc1)OC(=O)CC(C)(C)C + ClCl (chlorine) → C=CC(Cc1ccccc1Cl)OC(=O)CC(C)(C)C + Cl (hydrogen chloride)             chlorination of the aromatic ring                      -1.319   -1.269                         21.5
C=CC(Cc1ccccc1)OC(=O)CC(C)(C)C + C=CC=C (1,3-butadiene) → CC(C)(C)CC(=O)OC(Cc1ccccc1)C1CC=CCC1                           Diels-Alder reaction with 1,3-butadiene                -1.771   -1.104                         18.7
CN=C(CC1CCC1)OC + [H][H] (hydrogen) → CCC(C)CC(=NC)OC                                                                    opening of the four-membered ring with hydrogen        -1.529   -1.219                         20.6
CN=C(CC1CCC1)OC + C (methane) → CCC1CCC1 (ethylcyclobutane) + CN=COC                                                     exchange of groups with methane                        0.266    0.184                          -3.1
CN=C(CC1CCC1)OC + ClCl (chlorine) → CN=C(CC1CC(Cl)C1)OC + Cl (hydrogen chloride)                                         chlorination of a saturated carbon                     -1.390   -1.374                         23.2
CN=C(CC1CCC1)OC + [H][H] (hydrogen) → CCCCCC(=NC)OC                                                                      opening of the four-membered ring with hydrogen        -1.465   -1.179                         19.9
CN=C(CC1CCC1)OC + [H][H] (hydrogen) → CNC(CC1CCC1)OC                                                                     hydrogenation of the C=N bond                          -0.547   -0.171                         2.9
CN=C(CC1CCC1)OC + ClCl (chlorine) → CN=C(CC1CCC1Cl)OC + Cl (hydrogen chloride)                                           chlorination of a saturated carbon                     -1.430   -1.392                         23.5
CN=C(CC1CCC1)OC + C (methane) → CC1CCC1 (methylcyclobutane) + CN=C(C)OC                                                  exchange of groups with methane                        0.100    -0.017                         0.3
CC(C)(C)c1cnsn1 + O[N+](=O)[O-] (nitric acid) → CC(C)(C)c1nsnc1[N+](=O)[O-] + O (water)                                  nitration of the aromatic ring with nitric acid        -0.916   -0.854                         14.4
CC(C)(C)c1cnsn1 + ClCl (chlorine) → CC(C)(C)c1nsnc1Cl + Cl (hydrogen chloride)                                           chlorination of the aromatic ring                      -1.171   -1.135                         19.2
CC(C)(C)c1cnsn1 + C (methane) → CC (ethane) + CC(C)c1cnsn1                                                               exchange of groups with methane                        0.220    0.157                          -2.6
CC(C)(C)c1cnsn1 + C (methane) → CC(C)C (isobutane) + Cc1cnsn1                                                            exchange of groups with methane                        0.188    0.079                          -1.3
CC(C)(C)c1cnsn1 + ClCl (chlorine) → CC(C)(CCl)c1cnsn1 + Cl (hydrogen chloride)                                           chlorination of a saturated carbon                     -1.247   -1.219                         20.6
COC(=O)c1ccc(OS(C)(=O)=O)o1 + O[N+](=O)[O-] (nitric acid) → COC(=O)c1cc([N+](=O)[O-])c(OS(C)(=O)=O)o1 + O (water)        nitration of the aromatic ring with nitric acid        -1.019   -0.953                         16.1
COC(=O)c1ccc(OS(C)(=O)=O)o1 + ClCl (chlorine) → COC(=O)c1oc(OS(C)(=O)=O)cc1Cl + Cl (hydrogen chloride)                   chlorination of the aromatic ring                      -1.052   -1.028                         17.4
COC(=O)c1ccc(OS(C)(=O)=O)o1 + ClCl (chlorine) → COC(=O)c1cc(Cl)c(OS(C)(=O)=O)o1 + Cl (hydrogen chloride)                 chlorination of the aromatic ring                      -1.048   -1.028                         17.4
COC(=O)c1ccc(OS(C)(=O)=O)o1 + O[N+](=O)[O-] (nitric acid) → COC(=O)c1oc(OS(C)(=O)=O)cc1[N+](=O)[O-] + O (water)          nitration of the aromatic ring with nitric acid        -0.831   -0.773                         13.1
COC(=O)c1ccc(OS(C)(=O)=O)o1 + ClCl (chlorine) → CS(=O)(=O)Oc1ccc(C(=O)OCCl)o1 + Cl (hydrogen chloride)                   chlorination of a saturated carbon                     -1.206   -1.163                         19.7
COC(=O)c1ccc(OS(C)(=O)=O)o1 + C (methane) → COC=O (methyl formate) + Cc1ccc(OS(C)(=O)=O)o1                               exchange of groups with methane                        0.292    0.182                          -3.1
COC(=O)c1ccc(OS(C)(=O)=O)o1 + O (water) → COC(=O)c1ccc(O)o1 + CS(=O)(=O)O                                                hydrolysis of the sulfonate or sulfate                 -0.112   -0.199                         3.4
COC(=O)c1ccc(OS(C)(=O)=O)o1 + ClCl (chlorine) → COC(=O)c1ccc(OS(=O)(=O)CCl)o1 + Cl (hydrogen chloride)                   chlorination of a saturated carbon                     -0.868   -0.839                         14.2
CC(C)N1CCOC(C(N)=O)C1 + O (water) → CC(C)N1CCOC(C(=O)O)C1 + N (ammonia)                                                  hydrolysis of the C(=O)-N bond                         0.171    0.182                          -3.1
CC(C)N1CCOC(C(N)=O)C1 + ClCl (chlorine) → CC(C)N1CC(Cl)OC(C(N)=O)C1 + Cl (hydrogen chloride)                             chlorination of a saturated carbon                     -1.393   -1.369                         23.1
CC(C)N1CCOC(C(N)=O)C1 + ClCl (chlorine) → CC(C)(Cl)N1CCOC(C(N)=O)C1 + Cl (hydrogen chloride)                             chlorination of a saturated carbon                     -1.586   -1.541                         26.0
CC(C)N1CCOC(C(N)=O)C1 + C (methane) → CC (ethane) + CCN1CCOC(C(N)=O)C1                                                   exchange of groups with methane                        0.148    0.096                          -1.6